Computed reaction energies (gas phase, 298.15 K, ±0.6 kcal/mol):

reaction,type,heat of reaction (kcal/mol)
C=CCOC(=O)CC(=O)OC + [H][H] -> CCCOC(=O)CC(=O)OC,hydrogenation of the C=C bond,-32.4
C=CCOC(=O)CC(=O)OC + O -> C=CCOC(=O)CC(=O)O + CO,hydrolysis of the C(=O)-O bond,4.5
CCCC(C)CS + ClCl -> CCC(Cl)C(C)CS + Cl,chlorination of a saturated carbon,-32.3
CCCC(C)CS + C -> CC(C)CS + CCC,exchange of groups with methane,2.2
CC(=O)Oc1cccc2cc(C3CC3)[nH]c12 + [H][H] -> CC(=O)Oc1cccc2cc(C(C)C)[nH]c12,opening of the three-membered ring with hydrogen,-37.2
CC(=O)Oc1cccc2cc(C3CC3)[nH]c12 + O[N+](=O)[O-] -> CC(=O)Oc1ccc([N+](=O)[O-])c2cc(C3CC3)[nH]c12 + O,nitration of the aromatic ring with nitric acid,-31.6
COC(O)c1nnon1 + C -> COCO + Cc1nnon1,exchange of groups with methane,1.1
COC(O)c1nnon1 + ClCl -> COC(O)(Cl)c1nnon1 + Cl,chlorination of a saturated carbon,-29.5